Tautomers, calculated (gas phase, 298.15 K, ±0.5 kcal/mol)

tautomer A	tautomer B	ΔH (A to B) (kcal/mol)	ΔG (A to B) (kcal/mol)	B at equilibrium (%)
CCC1CC(C(=N)O)C(=O)O1	CCC1CC(C(N)=O)C(=O)O1	-12.9	-13.2	>99
CCC1CC(C(=N)O)=C(O)O1	CCC1CC(C(N)=O)C(=O)O1	-26.9	-27.2	>99
CCC1CC(=C(N)O)C(=O)O1	CCC1CC(C(N)=O)C(=O)O1	-10.1	-10.4	>99